Reaction energies, computed (gas phase, 298.15 K, machine-learned potential, ±0.6 kcal/mol)

{"reaction": "CCCC(CO)CC(C)=O = CCCC(C=O)CC(C)=O + [H][H]", "delta_h_kcal_per_mol": 16.6, "delta_g_kcal_per_mol": 7.4}
{"reaction": "CCCC(CO)CC(C)=O + C = CC=O + CCCC(CC)CO", "delta_h_kcal_per_mol": 12.1, "delta_g_kcal_per_mol": 9.7}
{"reaction": "CCCC(CO)CC(C)=O + C = CCC(C)=O + CCCCCO", "delta_h_kcal_per_mol": 5.1, "delta_g_kcal_per_mol": 1.6}
{"reaction": "CCCC(CO)CC(C)=O + NO = CCCC(CO)CC(C)=NO + O", "delta_h_kcal_per_mol": -10.5, "delta_g_kcal_per_mol": -8.2}
{"reaction": "CCCC(CO)SC + C = CCCC + CSCCO", "delta_h_kcal_per_mol": 4.6, "delta_g_kcal_per_mol": 2.6}
{"reaction": "CCCC(CO)SC + OO = CCCC(CO)S(C)=O + O", "delta_h_kcal_per_mol": -52.6, "delta_g_kcal_per_mol": -50.3}
{"reaction": "CCCC(CO)SC + C = CC + CCC(CO)SC", "delta_h_kcal_per_mol": 2.7, "delta_g_kcal_per_mol": 1.9}
{"reaction": "CCCC(CO)SC + ClCl = CCCC(Cl)(CO)SC + Cl", "delta_h_kcal_per_mol": -31.3, "delta_g_kcal_per_mol": -30.3}